Computed reaction enthalpies from bond strengths (isolated molecules, 298.15 K, bond dissociation enthalpies in kcal/mol, ±0.5 kcal/mol)

C=CCC(N)C[N+](=O)[O-] + N → C=CN + CC(N)C[N+](=O)[O-]
Broken: C-C in C=CCC(N)C[N+](=O)[O-] 101.9, N-H in N 107.2
Formed: C-N in C=CN 102.1, C-H in CC(N)C[N+](=O)[O-] 102.6
ΔH = 209.1 - 204.7 = 4.4 kcal/mol

CC(=O)CC(N)CCl + CCl → CCC(N)CC(C)=O + ClCl
Broken: C-Cl in CC(=O)CC(N)CCl 85.8, C-Cl in CCl 83.6
Formed: C-C in CCC(N)CC(C)=O 89.8, Cl-Cl in ClCl 57.8
ΔH = 169.4 - 147.6 = 21.8 kcal/mol

CC(=O)NCC(N)CS + Br → NBr + CC(=O)NCCCS
Broken: N-C in CC(=O)NCC(N)CS 86.6, Br-H in Br 87.2
Formed: N-Br in NBr 52.1, C-H in CC(=O)NCCCS 97.2
ΔH = 173.8 - 149.3 = 24.5 kcal/mol

CC(C)(C)CC(N)CS + C → CC(N)CS + CC(C)(C)C
Broken: C-C in CC(C)(C)CC(N)CS 79.3, C-H in C 104.7
Formed: C-C in CC(N)CS 82.3, C-H in CC(C)(C)C 102.5
ΔH = 184.0 - 184.8 = -0.8 kcal/mol

CC(C)CC(N)CCN + O → NCCO + CC(C)CCN
Broken: C-C in CC(C)CC(N)CCN 82.2, O-H in O 118.6
Formed: C-O in NCCO 96.7, C-H in CC(C)CCN 91.4
ΔH = 200.8 - 188.1 = 12.7 kcal/mol

CC(C)CC(N)CF + C → CCC(C)C + NCCF
Broken: C-C in CC(C)CC(N)CF 81.5, C-H in C 104.7
Formed: C-C in CCC(C)C 89.2, C-H in NCCF 91.1
ΔH = 186.2 - 180.3 = 5.9 kcal/mol